Computed reaction enthalpies from bond strengths (isolated molecules, 298.15 K, bond dissociation enthalpies in kcal/mol, from a machine-learned potential, ±0.5 kcal/mol):

c1ccc(C2CN2)cc1 + Br -> BrC1CN1 + c1ccccc1: ΔH 9.7 kcal/mol
  broken: C-C in c1ccc(C2CN2)cc1 110.2, Br-H in Br 87.2
  formed: C-Br in BrC1CN1 75.1, C-H in c1ccccc1 112.6